Bonds broken and formed, calculated (gas phase, 298.15 K, bond dissociation enthalpies in kJ/mol, machine-learned potential, ±2 kJ/mol)

OCN=CCF + OO (hydrogen peroxide) -> ON=CCF + OCO
Broken: N-C in OCN=CCF 316.4, O-O in OO (hydrogen peroxide) 209.5
Formed: N-O in ON=CCF 263.8, C-O in OCO 412.8
ΔH = 525.9 - 676.6 = -150.7 kJ/mol

SCC=NCCl + [H][H] (hydrogen) -> N=CCS + CCl (chloromethane)
Broken: N-C in SCC=NCCl 307.4, H-H in [H][H] (hydrogen) 435.4
Formed: N-H in N=CCS 379.9, C-H in CCl (chloromethane) 414.8
ΔH = 742.8 - 794.7 = -51.9 kJ/mol

C#CCCCCCBr + BrBr (bromine) -> BrCCCBr + C#CCCBr
Broken: C-C in C#CCCCCCBr 377.5, Br-Br in BrBr (bromine) 192.5
Formed: C-Br in BrCCCBr 300.1, C-Br in C#CCCBr 298.4
ΔH = 570.0 - 598.5 = -28.5 kJ/mol

C#CCCCCCC#C + BrBr (bromine) -> C#CCCCCCBr + C#CBr (bromoacetylene)
Broken: C-C in C#CCCCCCC#C 524.3, Br-Br in BrBr (bromine) 192.5
Formed: C-Br in C#CCCCCCBr 298.2, C-Br in C#CBr (bromoacetylene) 398.6
ΔH = 716.8 - 696.8 = 20.0 kJ/mol